Computed bonds broken and formed (isolated molecules, 298.15 K, bond dissociation enthalpies in kJ/mol, machine-learned potential, ±2 kJ/mol)

ClCc1cc(-c2ccncc2)no1 + CCl -> Cc1ccncc1 + ClCc1cc(Cl)no1: ΔH 23.0 kJ/mol
  broken: C-C in ClCc1cc(-c2ccncc2)no1 511.6, C-Cl in CCl 349.7
  formed: C-C in Cc1ccncc1 432.1, C-Cl in ClCc1cc(Cl)no1 406.2

Clc1cc(Br)on1 + C -> CBr + Clc1ccon1: ΔH -0.1 kJ/mol
  broken: Br-C in Clc1cc(Br)on1 352.3, C-H in C 438.0
  formed: Br-C in CBr 293.5, C-H in Clc1ccon1 496.9

Clc1cc(C2CC2)no1 + ClCl -> Clc1cc(C2CC2Cl)no1 + Cl: ΔH -115.2 kJ/mol
  broken: C-H in Clc1cc(C2CC2)no1 456.1, Cl-Cl in ClCl 242.0
  formed: C-Cl in Clc1cc(C2CC2Cl)no1 382.2, H-Cl in Cl 431.1